# Binding of pairs of molecules (computed, isolated molecules, best geometry found, against the relaxed molecules far apart, ±0.1 kcal/mol)

{"pair": "N=C=NCCl with FC(F)F (fluoroform)", "energy_gained_on_contact_kcal_per_mol": 3.8, "closest_contact": "N···H 2.45 Å"}
{"pair": "C[P@@H]P(C)C with CNC (dimethylamine)", "energy_gained_on_contact_kcal_per_mol": 4.1, "closest_contact": "H···H 2.56 Å"}
{"pair": "CC#CC=S with N (ammonia)", "energy_gained_on_contact_kcal_per_mol": 4.2, "closest_contact": "H···N 2.68 Å"}
{"pair": "CBBr with c1ccoc1 (furan)", "energy_gained_on_contact_kcal_per_mol": 4.3, "closest_contact": "H···C 2.77 Å"}
{"pair": "C[C@@H](N)[S@@](C)=O with CC(C)=O (acetone)", "energy_gained_on_contact_kcal_per_mol": 8.4, "closest_contact": "H···O 2.33 Å"}
{"pair": "CC(=O)SCO with F (hydrogen fluoride)", "energy_gained_on_contact_kcal_per_mol": 8.9, "closest_contact": "O···H 1.69 Å"}